Reaction thermochemistry (computed, gas phase, 298.15 K, machine-learned potential, ±3 kJ/mol)

reaction                                                                                     type                                reaction enthalpy (kJ/mol)
COP(C)(=O)OCP(C)C + chlorine (ClCl) -> CP(C)COP(C)(=O)OCCl + hydrogen chloride (Cl)          chlorination of a saturated carbon  -118.9
COP(C)(=O)OCS(C)(=O)=O + water (O) -> COP(C)(=O)O + CS(=O)(=O)CO                             hydrolysis of the phosphate         -0.7
COP(C)(=O)OCS(C)=O + chlorine (ClCl) -> CS(=O)COP(C)(=O)OCCl + hydrogen chloride (Cl)        chlorination of a saturated carbon  -114.4
COP(C)(=O)OCSC + water (O) -> COP(C)(=O)O + CSCO                                             hydrolysis of the phosphate         5.7
COP(C)(=O)OCc1ccccc1 + chlorine (ClCl) -> COP(C)(=O)OC(Cl)c1ccccc1 + hydrogen chloride (Cl)  chlorination of a saturated carbon  -125.4
COP(C)(=O)OCc1cccs1 + chlorine (ClCl) -> COP(C)(=O)OC(Cl)c1cccs1 + hydrogen chloride (Cl)    chlorination of a saturated carbon  -120.6